Reaction thermochemistry, calculated (gas phase, 298.15 K, ±3 kJ/mol):

| reaction | type | reaction enthalpy (kJ/mol) | Gibbs energy of reaction (kJ/mol) |
| --- | --- | --- | --- |
| C=Cc1csc(N)n1 + methane, C = ethylene, C=C + Cc1csc(N)n1 | exchange of groups with methane | 30.9 | 25.7 |
| C=Cc1csc(N)n1 + hydrogen bromide, Br = CC(Br)c1csc(N)n1 | addition of hydrogen bromide to the C=C bond | -65.1 | -21.1 |
| C=Cc1csc(NC(C)=O)n1 + 1,3-butadiene, C=CC=C = CC(=O)Nc1nc(C2CC=CCC2)cs1 | Diels-Alder reaction with 1,3-butadiene | -156.8 | -95.5 |
| C=Cc1csc(NC(C)=O)n1 + hydrogen, [H][H] = CCc1csc(NC(C)=O)n1 | hydrogenation of the C=C bond | -116.4 | -81.6 |
| C=Cc1csc(OC)n1 + hydrogen, [H][H] = CCc1csc(OC)n1 | hydrogenation of the C=C bond | -115.6 | -81.2 |
| C=Cc1csc(OC)n1 + bromine, BrBr = COc1nc(C(Br)CBr)cs1 | addition of bromine to the C=C bond | -109.7 | -61.9 |
| C=Cc1csc(S(C)(=O)=O)n1 + 1,3-butadiene, C=CC=C = CS(=O)(=O)c1nc(C2CC=CCC2)cs1 | Diels-Alder reaction with 1,3-butadiene | -159.9 | -98.5 |
| C=Cc1csc(S(C)(=O)=O)n1 + hydrogen chloride, Cl = CS(=O)(=O)c1nc(CCCl)cs1 | addition of hydrogen chloride to the C=C bond | -54.7 | -10.0 |
| C=Cc1csc([N+](=O)[O-])n1 + hydrogen chloride, Cl = O=[N+]([O-])c1nc(CCCl)cs1 | addition of hydrogen chloride to the C=C bond | -54.1 | -9.6 |
| C=Cc1csc([N+](=O)[O-])n1 + bromine, BrBr = O=[N+]([O-])c1nc(C(Br)CBr)cs1 | addition of bromine to the C=C bond | -105.6 | -57.4 |
| C=Cc1nc(C(=O)OC)cs1 + hydrogen chloride, Cl = COC(=O)c1csc(CCCl)n1 | addition of hydrogen chloride to the C=C bond | -52.9 | -7.1 |
| C=Cc1nc(C(=O)OC)cs1 + water, O = C=Cc1nc(C(=O)O)cs1 + methanol, CO | hydrolysis of the C(=O)-O bond | 15.1 | 11.2 |